Conformers of Cc1ccc([C@@H](Cl)CCN(C)C)cc1, calculated (gas phase, atoms numbered as in the SMILES, hydrogens last, from a machine-learned potential, ±0.4 kJ/mol)

| conformer | shape | energy above the lowest (kJ/mol) |
| --- | --- | --- |
| 1 | C4-C5-C6-Cl7 130°; C5-C6-C8-C9 59°; C6-C8-C9-N10 54°; C8-C9-N10-C11 69° | 0.0 |
| 2 | C4-C5-C6-Cl7 -58°; C5-C6-C8-C9 173°; C6-C8-C9-N10 -58°; C8-C9-N10-C11 164° | 3.2 |
| 3 | C4-C5-C6-Cl7 118°; C5-C6-C8-C9 61°; C6-C8-C9-N10 -175°; C8-C9-N10-C11 168° | 8.4 |
| 4 | C4-C5-C6-Cl7 122°; C5-C6-C8-C9 60°; C6-C8-C9-N10 170°; C8-C9-N10-C11 67° | 8.6 |